Calculated tautomers (gas phase, 298.15 K, ±0.5 kcal/mol)

| tautomer A | tautomer B | ΔH (A to B) (kcal/mol) | ΔG (A to B) (kcal/mol) | B at equilibrium (%) |
| --- | --- | --- | --- | --- |
| CC(C)(C)COC(O)=NCBr | CC(C)(C)COC(=O)NCBr | -18.3 | -18.6 | >99 |